**Bond lengths and angles (calculated, isolated molecules, atoms numbered as in the SMILES, hydrogens last)**

CC(C)[C@H]1CCN(CN)C1

bond: length (Å)
- C1-C2: 1.524
- C2-C3: 1.525
- C2-C4: 1.526
- C4-C5: 1.548
- C5-C6: 1.531
- C6-N7: 1.459
- N7-C8: 1.454
- C8-N9: 1.444
- N7-C10: 1.455
- C10-C4: 1.529

angle: value (degrees)
- C1-C2-C3: 110.0
- C1-C2-C4: 110.9
- C3-C2-C4: 111.3
- C2-C4-C5: 114.3
- C2-C4-C10: 114.2
- C5-C4-C10: 103.1
- C4-C5-C6: 104.7
- C5-C6-N7: 104.1
- C6-N7-C8: 112.1
- C6-N7-C10: 103.5
- C8-N7-C10: 114.0
- N7-C8-N9: 115.1
- N7-C10-C4: 103.7

CC(C)[C@H]1CCN(N(C)C)C1

bond: length (Å)
- C1-C2: 1.524
- C2-C3: 1.525
- C2-C4: 1.525
- C4-C5: 1.548
- C5-C6: 1.535
- C6-N7: 1.457
- N7-N8: 1.423
- N8-C9: 1.455
- N8-C10: 1.450
- N7-C11: 1.461
- C11-C4: 1.525

angle: value (degrees)
- C1-C2-C3: 110.1
- C1-C2-C4: 110.8
- C3-C2-C4: 111.2
- C2-C4-C5: 114.3
- C2-C4-C11: 114.6
- C5-C4-C11: 102.9
- C4-C5-C6: 105.3
- C5-C6-N7: 103.5
- C6-N7-N8: 112.3
- C6-N7-C11: 105.1
- N8-N7-C11: 118.2
- N7-N8-C9: 114.3
- N7-N8-C10: 109.2
- C9-N8-C10: 110.8

CC(C)[C@H]1CCN(S(C)(=O)=O)C1

bond: length (Å)
- C1-C2: 1.524
- C2-C3: 1.525
- C2-C4: 1.524
- C4-C5: 1.530
- C5-C6: 1.521
- C6-N7: 1.469
- N7-S8: 1.618
- S8-C9: 1.771
- S8=O10: 1.427
- S8=O11: 1.427
- N7-C12: 1.472
- C12-C4: 1.532

angle: value (degrees)
- C1-C2-C3: 110.3
- C1-C2-C4: 111.2
- C3-C2-C4: 110.9
- C2-C4-C5: 115.4
- C2-C4-C12: 113.5
- C5-C4-C12: 102.7
- C4-C5-C6: 103.3
- C5-C6-N7: 102.0
- C6-N7-S8: 120.1
- C6-N7-C12: 111.6
- S8-N7-C12: 120.1
- N7-S8-C9: 106.1
- N7-S8-O10: 107.2
- N7-S8-O11: 107.0

CC(C)[C@H]1CCN(c2ccccc2)C1

bond: length (Å)
- C1-C2: 1.525
- C2-C3: 1.524
- C2-C4: 1.524
- C4-C5: 1.530
- C5-C6: 1.521
- C6-N7: 1.450
- N7-C8: 1.374
- C8:C9: 1.406
- C9:C10: 1.388
- C10:C11: 1.391
- C11:C12: 1.390
- C12:C13: 1.388
- N7-C14: 1.453
- C14-C4: 1.534
- C13:C8: 1.405

angle: value (degrees)
- C1-C2-C3: 110.2
- C1-C2-C4: 111.1
- C3-C2-C4: 111.4
- C2-C4-C5: 114.9
- C2-C4-C14: 113.5
- C5-C4-C14: 103.0
- C4-C5-C6: 103.5
- C5-C6-N7: 102.8
- C6-N7-C8: 122.6
- C6-N7-C14: 112.3
- C8-N7-C14: 122.2
- N7-C8-C9: 120.8
- N7-C8-C13: 121.1
- C9-C8-C13: 118.1